## Enthalpies of isomers, calculated (isolated molecules, 298.15 K)

### C9H17BO3 (±0.2 kcal/mol)

| isomer | ΔH relative to the lowest isomer listed (kcal/mol) |
| --- | --- |
| C=C[C@@H](O/C=C\B(O)O)C(C)(C)C | 0.0 |
| C=C[C@@H](O/C=C/B(O)O)C(C)(C)C | 1.6 |

### C12H17N3S (±0.3 kcal/mol)

| isomer | ΔH relative to the lowest isomer listed (kcal/mol) |
| --- | --- |
| c1cc2c([nH]1)CC[C@@H]2/N=N/[C@H]1CCCCS1 | 0.0 |
| c1cc2c([nH]1)CC[C@@H]2/N=N/[C@@H]1CCCCS1 | 0.0 |

### C12H17FN3O2PS (±0.9 kcal/mol)

| isomer | ΔH relative to the lowest isomer listed (kcal/mol) |
| --- | --- |
| CP(C)OC(=O)[C@@H]1CCCC[C@H]1/N=C(\F)c1csnn1 | 0.0 |
| C[P@@](CF)[C@@H](C(=O)Oc1ccncn1)N1CCCSC1 | 19.3 |